**Calculated bonds broken and formed (gas phase, 298.15 K, bond dissociation enthalpies in kcal/mol, from a machine-learned potential, ±0.5 kcal/mol)**

N#Cc1nnc(Br)s1 + hydrogen ([H][H]) -> N#Cc1nncs1 + hydrogen bromide (Br); broken C-Br in N#Cc1nnc(Br)s1 79.4, H-H in hydrogen ([H][H]) 104.1; formed C-H in N#Cc1nncs1 114.7, Br-H in hydrogen bromide (Br) 87.2; ΔH 183.5 - 201.9 = -18.4 kcal/mol